Bond lengths and angles, computed (gas phase, atoms numbered as in the SMILES, hydrogens last)

C#CNC(=O)NCC=C:

bond	length (Å)
C1#C2	1.206
C2-N3	1.342
N3-C4	1.400
C4=O5	1.213
C4-N6	1.354
N6-C7	1.442
C7-C8	1.502
C8=C9	1.330

angle	value (degrees)
C1-C2-N3	177.3
C2-N3-C4	125.0
N3-C4-O5	120.1
N3-C4-N6	114.3
O5-C4-N6	125.6
C4-N6-C7	120.9
N6-C7-C8	114.1
C7-C8-C9	125.3

C#CNC(=O)NCF:

bond	length (Å)
C1#C2	1.205
C2-N3	1.344
N3-C4	1.392
C4=O5	1.209
C4-N6	1.370
N6-C7	1.413
C7-F8	1.388

angle	value (degrees)
C1-C2-N3	177.7
C2-N3-C4	125.1
N3-C4-O5	120.9
N3-C4-N6	114.2
O5-C4-N6	124.9
C4-N6-C7	119.7
N6-C7-F8	111.2

C#CNC(=O)NOC:

bond	length (Å)
C1#C2	1.202
C2-N3	1.349
N3-C4	1.376
C4=O5	1.204
C4-N6	1.402
N6-O7	1.409
O7-C8	1.426

angle	value (degrees)
C1-C2-N3	179.1
C2-N3-C4	121.7
N3-C4-O5	125.5
N3-C4-N6	113.3
O5-C4-N6	121.1
C4-N6-O7	114.7
N6-O7-C8	108.4